## Computed reaction enthalpies from bond strengths (isolated molecules, 298.15 K, bond dissociation enthalpies in kJ/mol, machine-learned potential, ±2 kJ/mol)

Cc1cc2ccc(CO)cc2o1 + C (methane) → CCc1cc2ccc(CO)cc2o1 + [H][H] (hydrogen): ΔH 53.5 kJ/mol
  broken: C-H in Cc1cc2ccc(CO)cc2o1 362.7, C-H in C (methane) 438.0
  formed: C-C in CCc1cc2ccc(CO)cc2o1 311.8, H-H in [H][H] (hydrogen) 435.4